Deprotonation enthalpies (calculated, gas phase, 298.15 K, ±0.5 kcal/mol):

OCC(Cl)c1ccc(S)cn1

ion formed: atom, deprotonation enthalpy (kcal/mol)
OCC(Cl)c1ccc([S-])cn1: S, 326.1
[O-]CC(Cl)c1ccc(S)cn1: O, 361.8

CC(=O)NCC(=O)Nc1cccc(N(C)C)c1

CC(=O)NCC(=O)[N-]c1cccc(N(C)C)c1: N, 340.6
CC(=O)[N-]CC(=O)Nc1cccc(N(C)C)c1: N, 343.2
CC(=O)N[CH-]C(=O)Nc1cccc(N(C)C)c1: C, 359.0
[CH2-]C(=O)NCC(=O)Nc1cccc(N(C)C)c1: C, 360.4

CCC(C)(N)O

CCC(C)(N)[O-]: O, 370.0
CCC(C)([NH-])O: N, 382.5

CC(=O)OC1CCN(C(=O)O)C1

CC(=O)OC1CCN(C(=O)[O-])C1: O, 344.5
[CH2-]C(=O)OC1CCN(C(=O)O)C1: C, 364.1